Electron affinities of radicals, calculated (gas phase, 298.15 K, ±0.02 eV):

radical	anion	electron affinity (eV)
[NH]c1cnc(-c2ccccc2)cn1	[NH-]c1cnc(-c2ccccc2)cn1	2.480